**Electron affinities of radicals, calculated (isolated molecules, 298.15 K, from a machine-learned potential, ±0.5 kcal/mol)**

radical	anion	electron affinity (kcal/mol)
NCCO[CH]C=O	NCCO[CH-]C=O	40.2
[O]C(C=CC=O)C1CO1	O=CC=CC([O-])C1CO1	67.6